# Reaction energies (calculated, isolated molecules, 298.15 K, ±3 kJ/mol)

reaction,type,ΔH (kJ/mol),Gibbs energy of reaction (kJ/mol)
NC1([N+](=O)[O-])CSCS1 + hydrogen peroxide (OO) -> NC1([N+](=O)[O-])CSCS1=O + water (O),oxidation of the sulfur atom with hydrogen peroxide,-215.2,-211.0
NC1([N+](=O)[O-])CSCS1 + hydrogen peroxide (OO) -> NC1([N+](=O)[O-])CS(=O)CS1 + water (O),oxidation of the sulfur atom with hydrogen peroxide,-221.1,-213.9
CP(C)c1cncnn1 + chlorine (ClCl) -> CP(C)c1nncnc1Cl + hydrogen chloride (Cl),chlorination of the aromatic ring,-120.9,-118.1
CP(C)c1cncnn1 + nitric acid (O[N+](=O)[O-]) -> CP(C)c1nncnc1[N+](=O)[O-] + water (O),nitration of the aromatic ring with nitric acid,-99.7,-93.6
C=CC(C)(C)CO + hydrogen chloride (Cl) -> CC(C)(CO)CCCl,addition of hydrogen chloride to the C=C bond,-54.3,-12.4
C=CC(C)(C)CO + methane (C) -> C=CC(C)(C)C + methanol (CO),exchange of groups with methane,28.0,19.3